# Calculated conformers of SCOc1cccc(-c2ccccc2)c1 (gas phase, atoms numbered as in the SMILES, hydrogens last, ±0.4 kJ/mol)

conformer: shape | ΔE (kJ/mol)
1: H16-S1-C2-O3 72°; S1-C2-O3-C4 74°; C2-O3-C4-C5 178°; C7-C8-C9-C10 141° | 0.00
2: H16-S1-C2-O3 72°; S1-C2-O3-C4 75°; C2-O3-C4-C5 -1°; C7-C8-C9-C10 -142° | 1.51
3: H16-S1-C2-O3 72°; S1-C2-O3-C4 75°; C2-O3-C4-C5 0°; C7-C8-C9-C10 -39° | 1.55
4: H16-S1-C2-O3 -75°; S1-C2-O3-C4 75°; C2-O3-C4-C5 -171°; C7-C8-C9-C10 140° | 1.76
5: H16-S1-C2-O3 72°; S1-C2-O3-C4 -178°; C2-O3-C4-C5 -5°; C7-C8-C9-C10 39° | 6.40